## Proton affinities (calculated, gas phase, 298.15 K, ±0.02 eV)

### O=C(COO)OCCl

{"ion_formed": "OOCC(=[OH+])OCCl", "atom": "O", "proton_affinity_ev": 8.402}
{"ion_formed": "O=C(COO)[OH+]CCl", "atom": "O", "proton_affinity_ev": 7.694}

### O=C(CS)OCBr

{"ion_formed": "[OH+]=C(CS)OCBr", "atom": "O", "proton_affinity_ev": 8.193}
{"ion_formed": "O=C(C[SH2+])OCBr", "atom": "S", "proton_affinity_ev": 7.967}
{"ion_formed": "O=C(CS)[OH+]CBr", "atom": "O", "proton_affinity_ev": 7.621}

### O=C(CS)OCCl

{"ion_formed": "[OH+]=C(CS)OCCl", "atom": "O", "proton_affinity_ev": 8.403}
{"ion_formed": "O=C(C[SH2+])OCCl", "atom": "S", "proton_affinity_ev": 7.977}

### O=C(CS)OCF

{"ion_formed": "[OH+]=C(CS)OCF", "atom": "O", "proton_affinity_ev": 8.166}
{"ion_formed": "O=C(C[SH2+])OCF", "atom": "S", "proton_affinity_ev": 8.045}

### O=C(CS)OCS

{"ion_formed": "[OH+]=C(CS)OCS", "atom": "O", "proton_affinity_ev": 8.603}
{"ion_formed": "O=C(C[SH2+])OCS", "atom": "S", "proton_affinity_ev": 8.067}
{"ion_formed": "O=C(CS)OC[SH2+]", "atom": "S", "proton_affinity_ev": 7.992}
{"ion_formed": "O=C(CS)[OH+]CS", "atom": "O", "proton_affinity_ev": 7.726}

### O=C(CS)OC[N+](=O)[O-]

{"ion_formed": "O=[N+]([O-])COC(=[OH+])CS", "atom": "O", "proton_affinity_ev": 7.970}
{"ion_formed": "O=C(C[SH2+])OC[N+](=O)[O-]", "atom": "S", "proton_affinity_ev": 7.935}

### O=C(C[N+](=O)[O-])OCF

{"ion_formed": "O=[N+]([O-])CC(=[OH+])OCF", "atom": "O", "proton_affinity_ev": 8.047}

### O=C(O)CC(=O)OCS

{"ion_formed": "O=C(O)CC(=[OH+])OCS", "atom": "O", "proton_affinity_ev": 8.837}
{"ion_formed": "O=C(O)CC(=O)OC[SH2+]", "atom": "S", "proton_affinity_ev": 8.340}

### O=C(O)COC(=O)CF

{"ion_formed": "O=C(O)COC(=[OH+])CF", "atom": "O", "proton_affinity_ev": 8.336}
{"ion_formed": "O=C(CF)OCC(O)=[OH+]", "atom": "O", "proton_affinity_ev": 8.323}
{"ion_formed": "O=C(O)C[OH+]C(=O)CF", "atom": "O", "proton_affinity_ev": 7.684}

### O=CCC(=O)OCF

{"ion_formed": "O=CCC(=[OH+])OCF", "atom": "O", "proton_affinity_ev": 8.528}

### O=CCC(=O)OCO

{"ion_formed": "O=CCC(=[OH+])OCO", "atom": "O", "proton_affinity_ev": 8.726}
{"ion_formed": "O=CCC(=O)OC[OH2+]", "atom": "O", "proton_affinity_ev": 8.249}

### O=CCOC(=O)CF

{"ion_formed": "O=CCOC(=[OH+])CF", "atom": "O", "proton_affinity_ev": 8.340}
{"ion_formed": "O=CC[OH+]C(=O)CF", "atom": "O", "proton_affinity_ev": 7.663}